Calculated conformers (isolated molecules, atoms numbered as in the SMILES, hydrogens last, ±0.4 kJ/mol)

O=Cc1cscc1-c1ccccc1

| conformer | shape | energy above the lowest (kJ/mol) |
| --- | --- | --- |
| 1 | O1-C2-C3-C4 -10°; C6-C7-C8-C9 130° | 0.0 |
| 2 | O1-C2-C3-C4 -174°; C6-C7-C8-C9 47° | 4.8 |

CSc1cccnc1-c1ccc([N+](=O)[O-])cc1

| conformer | shape | energy above the lowest (kJ/mol) |
| --- | --- | --- |
| 1 | C1-S2-C3-C4 9°; N7-C8-C9-C10 132°; C11-C12-N13-O14 1° | 0.0 |
| 2 | C1-S2-C3-C4 -121°; N7-C8-C9-C10 -132°; C11-C12-N13-O14 0° | 2.2 |

C#CCNC(=O)NCNC(C)=O

| conformer | shape | energy above the lowest (kJ/mol) |
| --- | --- | --- |
| 1 | C2-C3-N4-C5 179°; C3-N4-C5-O6 9°; N4-C5-N7-C8 -168°; C5-N7-C8-N9 66°; N7-C8-N9-C10 67° | 0.0 |
| 2 | C2-C3-N4-C5 173°; C3-N4-C5-O6 -10°; N4-C5-N7-C8 168°; C5-N7-C8-N9 -67°; N7-C8-N9-C10 -65° | 0.2 |
| 3 | C2-C3-N4-C5 -97°; C3-N4-C5-O6 -16°; N4-C5-N7-C8 -170°; C5-N7-C8-N9 67°; N7-C8-N9-C10 65° | 1.3 |
| 4 | C2-C3-N4-C5 85°; C3-N4-C5-O6 18°; N4-C5-N7-C8 170°; C5-N7-C8-N9 -66°; N7-C8-N9-C10 -66° | 1.3 |
| 5 | C2-C3-N4-C5 -167°; C3-N4-C5-O6 163°; N4-C5-N7-C8 -168°; C5-N7-C8-N9 65°; N7-C8-N9-C10 66° | 7.4 |

C=C(C)[C@@H](O)/C=C/c1ccncc1

| conformer | shape | energy above the lowest (kJ/mol) |
| --- | --- | --- |
| 1 | C1-C2-C4-O5 118°; C2-C4-O5-H20 -56°; C2-C4-C6-C7 -120°; C6-C7-C8-C9 169° | 0.0 |
| 2 | C1-C2-C4-O5 118°; C2-C4-O5-H20 -57°; C2-C4-C6-C7 -120°; C6-C7-C8-C9 6° | 0.0 |
| 3 | C1-C2-C4-O5 -17°; C2-C4-O5-H20 -51°; C2-C4-C6-C7 107°; C6-C7-C8-C9 -178° | 2.6 |
| 4 | C1-C2-C4-O5 -108°; C2-C4-O5-H20 54°; C2-C4-C6-C7 -127°; C6-C7-C8-C9 -12° | 3.7 |
| 5 | C1-C2-C4-O5 -109°; C2-C4-O5-H20 52°; C2-C4-C6-C7 -126°; C6-C7-C8-C9 -180° | 3.8 |

C=C[C@@H](COC)N/C=C/c1ccncc1

| conformer | shape | energy above the lowest (kJ/mol) |
| --- | --- | --- |
| 1 | C1-C2-C3-C4 115°; C2-C3-C4-O5 66°; C3-C4-O5-C6 179°; C2-C3-N7-C8 69°; C3-N7-C8-C9 11° | 0.0 |
| 2 | C1-C2-C3-C4 114°; C2-C3-C4-O5 177°; C3-C4-O5-C6 -178°; C2-C3-N7-C8 61°; C3-N7-C8-C9 150° | 0.9 |
| 3 | C1-C2-C3-C4 121°; C2-C3-C4-O5 65°; C3-C4-O5-C6 178°; C2-C3-N7-C8 63°; C3-N7-C8-C9 -155° | 3.9 |
| 4 | C1-C2-C3-C4 114°; C2-C3-C4-O5 60°; C3-C4-O5-C6 178°; C2-C3-N7-C8 164°; C3-N7-C8-C9 -13° | 6.6 |
| 5 | C1-C2-C3-C4 2°; C2-C3-C4-O5 -178°; C3-C4-O5-C6 -175°; C2-C3-N7-C8 -61°; C3-N7-C8-C9 -144° | 6.7 |

C=C[C@@H](COC)N/C=C\c1ccncc1

| conformer | shape | energy above the lowest (kJ/mol) |
| --- | --- | --- |
| 1 | C1-C2-C3-C4 113°; C2-C3-C4-O5 176°; C3-C4-O5-C6 -178°; C2-C3-N7-C8 64°; C3-N7-C8-C9 157° | 0.0 |
| 2 | C1-C2-C3-C4 121°; C2-C3-C4-O5 65°; C3-C4-O5-C6 179°; C2-C3-N7-C8 63°; C3-N7-C8-C9 -159° | 2.4 |
| 3 | C1-C2-C3-C4 -137°; C2-C3-C4-O5 65°; C3-C4-O5-C6 173°; C2-C3-N7-C8 160°; C3-N7-C8-C9 152° | 6.3 |